## Bond dissociation enthalpies of NCCSCF (calculated, isolated molecules, 298.15 K, ±1.8 kJ/mol)

bond: radicals formed | bond dissociation enthalpy (kJ/mol)
- C-N: [NH2] (amino radical) + [CH2]CSCF | 358
- C-C: [CH2]N + [CH2]SCF | 324
- C-S: [CH2]CN + FC[S] | 315
- C-S: NCC[S] + [CH2]F | 315
- C-F: [CH2]SCCN + [F] (fluorine atom) | 439
- N-H: [NH]CCSCF + [H] (hydrogen atom) | 422
- C-H: N[CH]CSCF + [H] (hydrogen atom) | 377
- C-H: NC[CH]SCF + [H] (hydrogen atom) | 396
- C-H: NCCS[CH]F + [H] (hydrogen atom) | 403